Calculated conformers (gas phase, atoms numbered as in the SMILES, hydrogens last, ±0.4 kJ/mol):

COc1ccc(/C(=C\C#N)C2CC2)cc1

conformer	shape	energy above the lowest (kJ/mol)
1	C1-O2-C3-C4 -1°; C5-C6-C7-C8 37°; C6-C7-C11-C12 -166°	0.0
2	C1-O2-C3-C4 -179°; C5-C6-C7-C8 154°; C6-C7-C11-C12 -69°	4.7
3	C1-O2-C3-C4 179°; C5-C6-C7-C8 -136°; C6-C7-C11-C12 159°	5.2
4	C1-O2-C3-C4 0°; C5-C6-C7-C8 133°; C6-C7-C11-C12 -164°	6.6

NNc1nnncc1C(=O)Nc1cc(C(F)F)cc2ccccc12

conformer	shape	energy above the lowest (kJ/mol)
1	H25-N1-N2-C3 -63°; N1-N2-C3-N4 3°; C7-C8-C9-O10 -158°; C8-C9-N11-C12 -179°; C9-N11-C12-C13 25°; hydrogen bond N2-H···O10 1.98 Å	0.0
2	H25-N1-N2-C3 46°; N1-N2-C3-N4 4°; C7-C8-C9-O10 -157°; C8-C9-N11-C12 -178°; C9-N11-C12-C13 22°; hydrogen bond N2-H···O10 1.97 Å	1.2
3	H25-N1-N2-C3 -43°; N1-N2-C3-N4 -6°; C7-C8-C9-O10 149°; C8-C9-N11-C12 -25°; C9-N11-C12-C13 -45°; hydrogen bond N2-H···O10 2.00 Å	6.5
4	H25-N1-N2-C3 -85°; N1-N2-C3-N4 10°; C7-C8-C9-O10 -26°; C8-C9-N11-C12 -176°; C9-N11-C12-C13 2°	12.6

COC[C@H]1CC[C@@H]1[N+](=O)[O-]

conformer	shape	energy above the lowest (kJ/mol)
1	C1-O2-C3-C4 -178°; O2-C3-C4-C5 -53°; C6-C7-N8-O9 37°	0.0
2	C1-O2-C3-C4 -180°; O2-C3-C4-C5 -53°; C6-C7-N8-O9 -88°	1.9
3	C1-O2-C3-C4 178°; O2-C3-C4-C5 -169°; C6-C7-N8-O9 -55°	5.5
4	C1-O2-C3-C4 179°; O2-C3-C4-C5 68°; C6-C7-N8-O9 -155°	6.5
5	C1-O2-C3-C4 -72°; O2-C3-C4-C5 -161°; C6-C7-N8-O9 105°	7.1

CN/C(=C(/C=C\c1ncnn1CO)c1nn[nH]n1)c1nccs1

conformer	shape	energy above the lowest (kJ/mol)
1	C1-N2-C3-C4 -144°; C3-C4-C5-C6 -136°; C5-C6-C7-N8 -138°; N10-N11-C12-O13 -119°; N11-C12-O13-H33 -100°; hydrogen bond N2-H···N15 1.94 Å; hydrogen bond O13-H···N20 1.95 Å	0.0
2	C1-N2-C3-C4 177°; C3-C4-C5-C6 140°; C5-C6-C7-N8 -44°; N10-N11-C12-O13 81°; N11-C12-O13-H33 45°; hydrogen bond N2-H···N18 1.96 Å; hydrogen bond O13-H···N15 2.06 Å	5.7
3	C1-N2-C3-C4 177°; C3-C4-C5-C6 145°; C5-C6-C7-N8 -37°; N10-N11-C12-O13 -87°; N11-C12-O13-H33 64°; hydrogen bond N2-H···N15 1.92 Å	9.3
4	C1-N2-C3-C4 -141°; C3-C4-C5-C6 60°; C5-C6-C7-N8 28°; N10-N11-C12-O13 -62°; N11-C12-O13-H33 59°; hydrogen bond N2-H···N15 1.97 Å	12.2

CN/C(=C(\C=C/c1ncnn1CO)c1nn[nH]n1)c1nccs1

conformer	shape	energy above the lowest (kJ/mol)
1	C1-N2-C3-C4 142°; C3-C4-C5-C6 -49°; C5-C6-C7-N8 129°; N10-N11-C12-O13 -59°; N11-C12-O13-H33 -74°; hydrogen bond O13-H···N20 1.92 Å	0.0
2	C1-N2-C3-C4 143°; C3-C4-C5-C6 -48°; C5-C6-C7-N8 131°; N10-N11-C12-O13 54°; N11-C12-O13-H33 -59°	14.2
3	C1-N2-C3-C4 -40°; C3-C4-C5-C6 163°; C5-C6-C7-N8 -40°; N10-N11-C12-O13 -93°; N11-C12-O13-H33 66°; hydrogen bond N2-H···N20 2.17 Å	20.2
4	C1-N2-C3-C4 -168°; C3-C4-C5-C6 -155°; C5-C6-C7-N8 38°; N10-N11-C12-O13 91°; N11-C12-O13-H33 -65°	30.5

CN/C(=C(\C=C\c1ncnn1CO)c1nn[nH]n1)c1nccs1

conformer	shape	energy above the lowest (kJ/mol)
1	C1-N2-C3-C4 -36°; C3-C4-C5-C6 175°; C5-C6-C7-N8 0°; N10-N11-C12-O13 -79°; N11-C12-O13-H33 63°; hydrogen bond N2-H···N20 2.14 Å	0.0
2	C1-N2-C3-C4 -127°; C3-C4-C5-C6 -171°; C5-C6-C7-N8 -6°; N10-N11-C12-O13 -84°; N11-C12-O13-H33 65°	3.3
3	C1-N2-C3-C4 -58°; C3-C4-C5-C6 169°; C5-C6-C7-N8 -1°; N10-N11-C12-O13 -86°; N11-C12-O13-H33 64°	13.0
4	C1-N2-C3-C4 -161°; C3-C4-C5-C6 -167°; C5-C6-C7-N8 -10°; N10-N11-C12-O13 -103°; N11-C12-O13-H33 -175°	18.3